## Computed conformers (gas phase, atoms numbered as in the SMILES, hydrogens last, ±0.4 kJ/mol)

### N#Cc1ccc(CC(=S)c2ccc(N)cc2)cc1

conformer	shape	ΔE (kJ/mol)
1	C5-C6-C7-C8 136°; C6-C7-C8-S9 105°; C7-C8-C10-C11 -177°; C12-C13-N14-H25 -22°	0.00
2	C5-C6-C7-C8 -140°; C6-C7-C8-S9 -107°; C7-C8-C10-C11 -1°; C12-C13-N14-H25 160°	0.16
3	C5-C6-C7-C8 146°; C6-C7-C8-S9 110°; C7-C8-C10-C11 176°; C12-C13-N14-H25 23°	0.25

### Cc1cnnc(NP(C)C)n1

conformer	shape	ΔE (kJ/mol)
1	N5-C6-N7-P8 0°; C6-N7-P8-C9 51°	0.00
2	N5-C6-N7-P8 -180°; C6-N7-P8-C9 52°	2.34
3	N5-C6-N7-P8 -170°; C6-N7-P8-C9 168°	7.07
4	N5-C6-N7-P8 11°; C6-N7-P8-C9 -86°	7.45
5	N5-C6-N7-P8 -8°; C6-N7-P8-C9 84°	7.65

### COC(=O)CCCCC(=O)OC

conformer	shape	ΔE (kJ/mol)
1	C1-O2-C3-O4 1°; O2-C3-C5-C6 -168°; C3-C5-C6-C7 70°; C5-C6-C7-C8 180°; C6-C7-C8-C9 -70°	0.00
2	C1-O2-C3-O4 1°; O2-C3-C5-C6 138°; C3-C5-C6-C7 -81°; C5-C6-C7-C8 58°; C6-C7-C8-C9 62°	0.79
3	C1-O2-C3-O4 -1°; O2-C3-C5-C6 161°; C3-C5-C6-C7 -63°; C5-C6-C7-C8 -56°; C6-C7-C8-C9 -54°	3.66
4	C1-O2-C3-O4 0°; O2-C3-C5-C6 -178°; C3-C5-C6-C7 172°; C5-C6-C7-C8 57°; C6-C7-C8-C9 53°	4.89
5	C1-O2-C3-O4 1°; O2-C3-C5-C6 78°; C3-C5-C6-C7 -179°; C5-C6-C7-C8 -180°; C6-C7-C8-C9 69°	5.73

### O=[N+]([O-])[C@@H](Cc1nnc[nH]1)C[C@H]1CCC[C@@H]2CCCCS[C@@H]2SC1

conformer	shape	ΔE (kJ/mol)
1	O1-N2-C4-C5 145°; N2-C4-C5-C6 87°; C4-C5-C6-N7 120°; N2-C4-C11-C12 153°; C4-C11-C12-C13 58°; hydrogen bond N10-H···O3 2.10 Å	0.00
2	O1-N2-C4-C5 -49°; N2-C4-C5-C6 89°; C4-C5-C6-N7 116°; N2-C4-C11-C12 60°; C4-C11-C12-C13 147°; hydrogen bond N10-H···O1 2.12 Å	3.70
3	O1-N2-C4-C5 161°; N2-C4-C5-C6 -171°; C4-C5-C6-N7 67°; N2-C4-C11-C12 -40°; C4-C11-C12-C13 176°	5.47
4	O1-N2-C4-C5 -48°; N2-C4-C5-C6 87°; C4-C5-C6-N7 115°; N2-C4-C11-C12 57°; C4-C11-C12-C13 63°; hydrogen bond N10-H···O1 2.11 Å	5.59
5	O1-N2-C4-C5 -22°; N2-C4-C5-C6 -65°; C4-C5-C6-N7 -101°; N2-C4-C11-C12 -41°; C4-C11-C12-C13 177°; hydrogen bond N10-H···O1 2.24 Å	7.10

### O=C(OCF)OCF

conformer	shape	ΔE (kJ/mol)
1	O1-C2-O3-C4 -5°; C2-O3-C4-F5 -82°; O1-C2-O6-C7 5°; C2-O6-C7-F8 83°	0.00
2	O1-C2-O3-C4 4°; C2-O3-C4-F5 82°; O1-C2-O6-C7 -1°; C2-O6-C7-F8 178°	7.15
3	O1-C2-O3-C4 178°; C2-O3-C4-F5 -77°; O1-C2-O6-C7 4°; C2-O6-C7-F8 85°	11.66
4	O1-C2-O3-C4 0°; C2-O3-C4-F5 -180°; O1-C2-O6-C7 0°; C2-O6-C7-F8 180°	15.93

### COC(=O)[C@@H]1C[C@H](N)CO1

conformer	shape	ΔE (kJ/mol)
1	C1-O2-C3-O4 -2°; O2-C3-C5-C6 -91°; C6-C7-N8-H18 -61°; hydrogen bond N8-H···O4 2.22 Å	0.00
2	C1-O2-C3-O4 4°; O2-C3-C5-C6 132°; C6-C7-N8-H18 -175°	2.61
3	C1-O2-C3-O4 -1°; O2-C3-C5-C6 -88°; C6-C7-N8-H18 -65°	5.19
4	C1-O2-C3-O4 -1°; O2-C3-C5-C6 -94°; C6-C7-N8-H18 -52°	6.34
5	C1-O2-C3-O4 -1°; O2-C3-C5-C6 81°; C6-C7-N8-H18 178°	6.95